Conformers, calculated (isolated molecules, atoms numbered as in the SMILES, hydrogens last, machine-learned potential, ±0.1 kcal/mol)

C=C/C=C(\N)C(=O)Cl

conformer: shape | relative energy (kcal/mol)
1: C1-C2-C3-C4 175°; C3-C4-N5-H13 -33°; C3-C4-C6-O7 176° | 0.00
2: C1-C2-C3-C4 -25°; C3-C4-N5-H13 -27°; C3-C4-C6-O7 173° | 1.42
3: C1-C2-C3-C4 177°; C3-C4-N5-H13 -162°; C3-C4-C6-O7 -3° | 1.91
4: C1-C2-C3-C4 -27°; C3-C4-N5-H13 -156°; C3-C4-C6-O7 -11° | 3.12

CC(C)c1ccc2ccc(C(F)(F)F)nc2c1

1: C1-C2-C4-C5 -62°; C9-C10-C11-F12 -72° | 0.00
2: C1-C2-C4-C5 -117°; C9-C10-C11-F12 -20° | 0.32